Bond dissociation enthalpies, calculated (gas phase, 298.15 K, from a machine-learned potential, ±2 kJ/mol)

C#CCC(=O)C(=O)CC#CC:

| bond | radicals formed | bond dissociation enthalpy (kJ/mol) |
| --- | --- | --- |
| C-C | [C]#C + [CH2]C(=O)C(=O)CC#CC | 484.1 |
| C-C | C#C[CH2] + CC#CCC(=O)[C]=O | 290.7 |
| C-C | C#CC[C]=O + CC#CC[C]=O | 310.2 |
| C-C | C#CCC(=O)[C]=O + [CH2]C#CC | 293.8 |
| C-C | C#CCC(=O)C([CH2])=O + [C]#CC | 483.0 |
| C-C | [C]#CCC(=O)C(=O)CC#C + methyl radical ([CH3]) | 529.2 |
| C-H | [C]#CCC(=O)C(=O)CC#CC + hydrogen atom ([H]) | 559.5 |
| C-H | C#C[CH]C(=O)C(=O)CC#CC + hydrogen atom ([H]) | 349.1 |
| C-H | C#CCC(=O)C(=O)[CH]C#CC + hydrogen atom ([H]) | 341.9 |
| C-H | C#CCC(=O)C(=O)CC#C[CH2] + hydrogen atom ([H]) | 383.3 |

N#CC=C=Cc1ccc(C#N)cc1:

| bond | radicals formed | bond dissociation enthalpy (kJ/mol) |
| --- | --- | --- |
| C-C | [C]#N + [CH]=C=Cc1ccc(C#N)cc1 | 424.3 |
| C-C | [CH]=C=CC#N + N#Cc1cc[c]cc1 | 388.5 |
| C-C | N#CC=C=Cc1cc[c]cc1 + [C]#N | 557.7 |
| C-H | N#C[C]=C=Cc1ccc(C#N)cc1 + hydrogen atom ([H]) | 340.1 |
| C-H | N#CC=C=[C]c1ccc(C#N)cc1 + hydrogen atom ([H]) | 350.2 |
| C-H | N#CC=C=Cc1[c]cc(C#N)cc1 + hydrogen atom ([H]) | 476.5 |
| C-H | N#CC=C=Cc1c[c]c(C#N)cc1 + hydrogen atom ([H]) | 480.1 |

CCC(=NC)OC:

| bond | radicals formed | bond dissociation enthalpy (kJ/mol) |
| --- | --- | --- |
| C-C | methyl radical ([CH3]) + [CH2]C(=NC)OC | 345.0 |
| C-C | ethyl radical ([CH2]C) + CN=[C]OC | 387.1 |
| C-N | CCC(=[N])OC + methyl radical ([CH3]) | 327.3 |
| C-O | CC[C]=NC + methoxy radical (C[O]) | 396.0 |
| C-O | CCC([O])=NC + methyl radical ([CH3]) | 297.8 |
| C-H | [CH2]CC(=NC)OC + hydrogen atom ([H]) | 425.8 |
| C-H | C[CH]C(=NC)OC + hydrogen atom ([H]) | 381.5 |
| C-H | [CH2]N=C(CC)OC + hydrogen atom ([H]) | 372.9 |
| C-H | [CH2]OC(CC)=NC + hydrogen atom ([H]) | 413.2 |